## Calculated conformers (gas phase, atoms numbered as in the SMILES, hydrogens last, ±0.004 eV)

### O=C(O)n1cc(Cl)c(Br)n1

| conformer | shape | energy above the lowest (eV) |
| --- | --- | --- |
| 1 | O1-C2-O3-H11 -180°; O1-C2-N4-C5 0°; hydrogen bond O3-H···N10 1.99 Å | 0.000 |
| 2 | O1-C2-O3-H11 0°; O1-C2-N4-C5 0° | 0.127 |
| 3 | O1-C2-O3-H11 0°; O1-C2-N4-C5 180° | 0.187 |

12
O=C(O)n1cc(Cl)c(Br)n1 conformer 1, 0.000 eV
O -0.68 2.27 1.45
C 0.22 1.58 1.11
O 1.50 1.75 1.42
N 0.01 0.43 0.30
C -1.18 -0.01 -0.19
C -0.89 -1.13 -0.91
Cl -1.97 -2.13 -1.76
C 0.51 -1.30 -0.80
Br 1.53 -2.64 -1.56
N 1.05 -0.35 -0.07
H 2.01 1.03 1.00
H -2.10 0.51 0.02

12
O=C(O)n1cc(Cl)c(Br)n1 conformer 2, 0.127 eV
O -2.47 -0.62 -0.56
C -1.43 -1.05 -0.15
O -1.20 -2.30 0.24
N -0.29 -0.25 -0.02
C -0.25 1.08 -0.34
C 1.03 1.48 -0.08
Cl 1.69 3.03 -0.28
C 1.69 0.32 0.41
Br 3.46 0.22 0.94
N 0.90 -0.72 0.44
H -2.02 -2.78 0.12
H -1.11 1.59 -0.72

12
O=C(O)n1cc(Cl)c(Br)n1 conformer 3, 0.187 eV
O 0.09 1.34 2.40
C -0.13 1.32 1.23
O -0.54 2.36 0.49
N 0.02 0.20 0.40
C -0.21 0.12 -0.95
C 0.07 -1.17 -1.29
Cl -0.03 -1.88 -2.83
C 0.47 -1.80 -0.08
Br 0.99 -3.57 0.12
N 0.44 -0.97 0.94
H -0.63 3.10 1.10
H -0.55 0.96 -1.52

### O=C(O)n1cc(F)c(F)c1S

| conformer | shape | energy above the lowest (eV) |
| --- | --- | --- |
| 1 | O1-C2-O3-H12 0°; O1-C2-N4-C5 -179°; C8-C10-S11-H14 -1° | 0.000 |
| 2 | O1-C2-O3-H12 1°; O1-C2-N4-C5 -166°; C8-C10-S11-H14 141° | 0.031 |
| 3 | O1-C2-O3-H12 0°; O1-C2-N4-C5 1°; C8-C10-S11-H14 0° | 0.043 |
| 4 | O1-C2-O3-H12 2°; O1-C2-N4-C5 11°; C8-C10-S11-H14 122° | 0.069 |
| 5 | O1-C2-O3-H12 165°; O1-C2-N4-C5 166°; C8-C10-S11-H14 8° | 0.300 |

14
O=C(O)n1cc(F)c(F)c1S conformer 1, 0.000 eV
O -1.56 2.08 0.01
C -1.41 1.02 -0.52
O -2.21 0.51 -1.47
N -0.38 0.14 -0.22
C -0.17 -1.10 -0.83
C 0.95 -1.62 -0.25
F 1.51 -2.78 -0.52
C 1.43 -0.69 0.72
F 2.50 -0.86 1.48
C 0.60 0.39 0.73
S 0.68 1.83 1.71
H -2.89 1.17 -1.62
H -0.82 -1.48 -1.59
H 1.76 1.38 2.36

14
O=C(O)n1cc(F)c(F)c1S conformer 2, 0.031 eV
O -0.99 -2.01 1.11
C -1.16 -1.18 0.26
O -2.28 -1.06 -0.48
N -0.25 -0.20 -0.10
C -0.56 0.92 -0.87
C 0.54 1.72 -0.85
F 0.68 2.89 -1.45
C 1.54 1.10 -0.06
F 2.75 1.59 0.16
C 1.05 -0.09 0.42
S 2.00 -1.31 1.21
H -2.87 -1.75 -0.17
H -1.53 1.05 -1.30
H 1.08 -1.66 2.12

14
O=C(O)n1cc(F)c(F)c1S conformer 3, 0.043 eV
O -1.02 -1.02 -2.42
C -0.48 -0.15 -1.79
O -0.07 1.02 -2.29
N -0.22 -0.24 -0.43
C -0.56 -1.39 0.27
C -0.17 -1.19 1.56
F -0.30 -2.03 2.57
C 0.42 0.10 1.65
F 0.93 0.64 2.75
C 0.40 0.68 0.42
S 0.99 2.26 -0.04
H -0.29 1.01 -3.23
H -1.04 -2.21 -0.22
H 1.41 2.51 1.21

14
O=C(O)n1cc(F)c(F)c1S conformer 4, 0.069 eV
O -0.94 2.52 0.13
C -1.09 1.34 0.25
O -2.18 0.75 0.73
N -0.10 0.42 -0.09
C 1.18 0.88 -0.37
C 1.97 -0.21 -0.56
F 3.26 -0.23 -0.84
C 1.16 -1.37 -0.38
F 1.59 -2.61 -0.51
C -0.12 -0.99 -0.09
S -1.49 -2.06 -0.04
H -2.80 1.47 0.91
H 1.40 1.93 -0.38
H -1.85 -1.83 1.23

### O=C(O)n1ccc(B(O)O)c1

| conformer | shape | energy above the lowest (eV) |
| --- | --- | --- |
| 1 | O1-C2-O3-H12 0°; O1-C2-N4-C5 0°; C6-C7-B8-O9 -179°; C7-B8-O9-H15 -180°; C7-B8-O10-H16 -180° | 0.000 |
| 2 | O1-C2-O3-H12 0°; O1-C2-N4-C5 -180°; C6-C7-B8-O9 178°; C7-B8-O9-H15 180°; C7-B8-O10-H16 180° | 0.004 |
| 3 | O1-C2-O3-H12 173°; O1-C2-N4-C5 -7°; C6-C7-B8-O9 180°; C7-B8-O9-H15 -180°; C7-B8-O10-H16 180° | 0.256 |
| 4 | O1-C2-O3-H12 176°; O1-C2-N4-C5 176°; C6-C7-B8-O9 -179°; C7-B8-O9-H15 -180°; C7-B8-O10-H16 -180° | 0.274 |

17
O=C(O)n1ccc(B(O)O)c1 conformer 1, 0.000 eV
O 3.10 1.46 -1.42
C 2.19 1.52 -0.64
O 2.01 2.52 0.24
N 1.19 0.57 -0.53
C 1.12 -0.56 -1.33
C 0.02 -1.26 -0.96
C -0.64 -0.54 0.11
B -1.93 -0.94 0.86
O -2.39 -0.10 1.84
O -2.53 -2.11 0.51
C 0.11 0.58 0.34
H 2.74 3.13 0.10
H 1.88 -0.73 -2.07
H -0.31 -2.19 -1.39
H -3.19 -0.39 2.28
H -3.33 -2.32 1.00
H -0.02 1.38 1.05

17
O=C(O)n1ccc(B(O)O)c1 conformer 2, 0.004 eV
O -0.77 -0.84 3.15
C -1.20 0.00 2.41
O -2.18 0.86 2.73
N -0.76 0.22 1.12
C -1.21 1.18 0.21
C -0.49 1.02 -0.93
C 0.44 -0.06 -0.75
B 1.46 -0.61 -1.77
O 2.27 -1.64 -1.38
O 1.48 -0.04 -3.01
C 0.24 -0.53 0.52
H -2.43 0.64 3.64
H -1.99 1.86 0.49
H -0.61 1.61 -1.82
H 2.89 -1.95 -2.05
H 2.13 -0.40 -3.62
H 0.72 -1.32 1.07

17
O=C(O)n1ccc(B(O)O)c1 conformer 3, 0.256 eV
O -0.93 3.59 0.75
C -1.24 2.44 0.79
O -2.41 2.04 1.31
N -0.43 1.42 0.28
C 0.73 1.68 -0.43
C 1.29 0.49 -0.78
C 0.45 -0.57 -0.27
B 0.66 -2.09 -0.37
O -0.28 -2.91 0.21
O 1.76 -2.54 -1.04
C -0.59 0.05 0.38
H -2.55 1.10 1.16
H 1.03 2.70 -0.61
H 2.19 0.35 -1.34
H -0.12 -3.85 0.12
H 1.86 -3.50 -1.08
H -1.40 -0.41 0.92

17
O=C(O)n1ccc(B(O)O)c1 conformer 4, 0.274 eV
O 1.57 -2.89 -0.88
C 1.66 -1.79 -1.34
O 2.45 -1.52 -2.38
N 0.94 -0.69 -0.83
C 1.00 0.65 -1.19
C 0.12 1.33 -0.41
C -0.51 0.40 0.48
B -1.59 0.69 1.55
O -2.04 -0.35 2.31
O -2.02 1.98 1.67
C 0.02 -0.83 0.19
H 2.35 -0.60 -2.66
H 1.67 1.01 -1.95
H -0.07 2.39 -0.46
H -2.70 -0.12 2.96
H -2.68 2.13 2.34
H -0.16 -1.80 0.61

### O=C(O)n1ccc2cccc(Cl)c21

| conformer | shape | energy above the lowest (eV) |
| --- | --- | --- |
| 1 | O1-C2-O3-H14 3°; O1-C2-N4-C5 -145° | 0.000 |
| 2 | O1-C2-O3-H14 6°; O1-C2-N4-C5 34° | 0.025 |
| 3 | O1-C2-O3-H14 -171°; O1-C2-N4-C5 -18° | 0.130 |

19
O=C(O)n1ccc2cccc(Cl)c21 conformer 1, 0.000 eV
O -0.77 -2.73 -1.03
C -0.07 -2.50 -0.09
O 0.53 -3.45 0.66
N 0.27 -1.24 0.39
C 1.55 -0.99 0.93
C 1.84 0.33 0.83
C 0.71 0.98 0.21
C 0.46 2.31 -0.09
C -0.77 2.65 -0.63
C -1.75 1.68 -0.82
C -1.53 0.34 -0.50
Cl -2.86 -0.75 -0.56
C -0.26 -0.02 -0.04
H 0.30 -4.29 0.24
H 2.13 -1.81 1.30
H 2.74 0.80 1.17
H 1.21 3.07 0.11
H -0.99 3.67 -0.89
H -2.73 1.95 -1.18

19
O=C(O)n1ccc2cccc(Cl)c21 conformer 2, 0.025 eV
O 1.16 0.57 -3.41
C 0.60 0.84 -2.38
O -0.01 2.00 -2.12
N 0.57 -0.03 -1.29
C 1.69 -0.83 -1.06
C 1.71 -1.25 0.22
C 0.54 -0.72 0.87
C 0.04 -0.87 2.16
C -1.18 -0.30 2.47
C -1.92 0.36 1.50
C -1.45 0.50 0.20
Cl -2.54 1.14 -0.99
C -0.17 0.03 -0.10
H 0.02 2.50 -2.94
H 2.39 -0.97 -1.87
H 2.46 -1.87 0.67
H 0.60 -1.44 2.89
H -1.59 -0.40 3.47
H -2.91 0.74 1.73

19
O=C(O)n1ccc2cccc(Cl)c21 conformer 3, 0.130 eV
O 3.57 0.41 -1.00
C 2.70 -0.19 -0.44
O 2.95 -1.26 0.30
N 1.35 0.26 -0.52
C 1.19 1.60 -0.90
C -0.07 2.02 -0.65
C -0.78 0.91 -0.09
C -2.11 0.79 0.31
C -2.57 -0.43 0.76
C -1.72 -1.54 0.77
C -0.40 -1.43 0.36
Cl 0.50 -2.92 0.29
C 0.11 -0.19 -0.03
H 2.15 -1.73 0.57
H 2.04 2.12 -1.29
H -0.46 3.00 -0.84
H -2.77 1.65 0.26
H -3.59 -0.55 1.08
H -2.08 -2.51 1.07